**Electron affinities of radicals (computed, gas phase, 298.15 K, ±0.03 eV)**

| radical | anion | electron affinity (eV) |
| --- | --- | --- |
| C=C(C)C1=CC=N[N]1 | C=C(C)c1ccn[n-]1 | 2.817 |
| C=CCC1=CC(c2ccc(OC)cc2)=N[N]1 | C=CCc1cc(-c2ccc(OC)cc2)n[n-]1 | 2.811 |
| C=CCC1=N[N]C(c2ccc([N+](=O)[O-])cc2)=C1 | C=CCc1cc(-c2ccc([N+](=O)[O-])cc2)[n-]n1 | 3.466 |
| C=CCC1=N[N]C(c2cccs2)=C1 | C=CCc1cc(-c2cccs2)[n-]n1 | 2.867 |